Bond lengths and angles, computed (isolated molecules, atoms numbered as in the SMILES, hydrogens last)

**C1=CC([C@H]2CO2)C=C1**

| bond | length (Å) |
| --- | --- |
| C1=C2 | 1.345 |
| C2-C3 | 1.504 |
| C3-C4 | 1.507 |
| C4-C5 | 1.460 |
| C5-O6 | 1.432 |
| C3-C7 | 1.504 |
| C7=C8 | 1.345 |
| C8-C1 | 1.467 |
| O6-C4 | 1.428 |
| C1-H9 | 1.079 |
| C2-H10 | 1.079 |
| C3-H11 | 1.095 |
| C4-H12 | 1.085 |
| C5-H13 | 1.083 |
| C5-H14 | 1.082 |
| C7-H15 | 1.078 |
| C8-H16 | 1.079 |

| angle | value (degrees) |
| --- | --- |
| C2-C1-C8 | 109.2 |
| C1-C2-C3 | 109.5 |
| C2-C3-C4 | 112.2 |
| C2-C3-C7 | 102.7 |
| C4-C3-C7 | 112.1 |
| C3-C4-C5 | 121.7 |
| C3-C4-O6 | 116.0 |
| C5-C4-O6 | 59.5 |
| C4-C5-O6 | 59.1 |
| C5-O6-C4 | 61.4 |
| C3-C7-C8 | 109.5 |
| C7-C8-C1 | 109.1 |

**C=C(C)C1C=CC=C1**

| bond | length (Å) |
| --- | --- |
| C1=C2 | 1.335 |
| C2-C3 | 1.500 |
| C2-C4 | 1.512 |
| C4-C5 | 1.507 |
| C5=C6 | 1.345 |
| C6-C7 | 1.467 |
| C7=C8 | 1.345 |
| C8-C4 | 1.507 |
| C1-H9 | 1.081 |
| C1-H10 | 1.081 |
| C3-H11 | 1.090 |
| C3-H12 | 1.090 |
| C3-H13 | 1.088 |
| C4-H14 | 1.096 |
| C5-H15 | 1.079 |
| C6-H16 | 1.079 |
| C7-H17 | 1.079 |
| C8-H18 | 1.079 |

| angle | value (degrees) |
| --- | --- |
| C1-C2-C3 | 122.2 |
| C1-C2-C4 | 121.0 |
| C3-C2-C4 | 116.8 |
| C2-C4-C5 | 113.8 |
| C2-C4-C8 | 113.8 |
| C5-C4-C8 | 102.2 |
| C4-C5-C6 | 109.8 |
| C5-C6-C7 | 109.1 |
| C6-C7-C8 | 109.1 |
| C7-C8-C4 | 109.8 |

**C=CC1C=CC=C1**

| bond | length (Å) |
| --- | --- |
| C1=C2 | 1.332 |
| C2-C3 | 1.502 |
| C3-C4 | 1.506 |
| C4=C5 | 1.345 |
| C5-C6 | 1.466 |
| C6=C7 | 1.345 |
| C7-C3 | 1.507 |
| C1-H8 | 1.082 |
| C1-H9 | 1.080 |
| C2-H10 | 1.084 |
| C3-H11 | 1.095 |
| C4-H12 | 1.079 |
| C5-H13 | 1.079 |
| C6-H14 | 1.079 |
| C7-H15 | 1.079 |

| angle | value (degrees) |
| --- | --- |
| C1-C2-C3 | 124.5 |
| C2-C3-C4 | 112.2 |
| C2-C3-C7 | 112.3 |
| C4-C3-C7 | 102.3 |
| C3-C4-C5 | 109.8 |
| C4-C5-C6 | 109.1 |
| C5-C6-C7 | 109.1 |
| C6-C7-C3 | 109.8 |

**CC(=O)C1C=CC=C1**

| bond | length (Å) |
| --- | --- |
| C1-C2 | 1.506 |
| C2=O3 | 1.210 |
| C2-C4 | 1.530 |
| C4-C5 | 1.506 |
| C5=C6 | 1.346 |
| C6-C7 | 1.464 |
| C7=C8 | 1.347 |
| C8-C4 | 1.501 |
| C1-H9 | 1.086 |
| C1-H10 | 1.088 |
| C1-H11 | 1.090 |
| C4-H12 | 1.092 |
| C5-H13 | 1.078 |
| C6-H14 | 1.079 |
| C7-H15 | 1.079 |
| C8-H16 | 1.079 |

| angle | value (degrees) |
| --- | --- |
| C1-C2-O3 | 122.2 |
| C1-C2-C4 | 117.1 |
| O3-C2-C4 | 120.7 |
| C2-C4-C5 | 109.8 |
| C2-C4-C8 | 114.0 |
| C5-C4-C8 | 102.6 |
| C4-C5-C6 | 109.5 |
| C5-C6-C7 | 109.2 |
| C6-C7-C8 | 109.1 |
| C7-C8-C4 | 109.6 |